## Calculated geometry (isolated molecules, Å, at the energy minimum)

### CC(=O)NC[SiH2]CO, C4H11NO2Si

19
CC(=O)NC[SiH2]CO C4H11NO2Si
C 1.2317 0.8335 0.4719
H 0.1959 -0.2370 -2.0966
O -0.1342 0.5617 -2.5334
C -0.4321 -2.4980 1.2579
N 0.5838 -0.2984 1.1263
H -1.4385 -2.6516 0.8745
Si 0.0027 2.0620 -0.2714
H -0.4822 -2.2735 2.3209
H 0.1242 -3.4199 1.1087
H 1.8690 0.4387 -0.3197
H 0.7713 3.1848 -0.8461
H -1.7114 0.4752 -1.1643
C 0.2265 -1.4098 0.4522
C -1.0062 1.1924 -1.5985
H 0.3540 -0.2337 2.1005
H 1.8813 1.3240 1.1965
H -0.8592 2.5704 0.8237
O 0.4276 -1.5390 -0.7516
H -1.6041 1.9182 -2.1515

Rotational constants (GHz): 2.481, 1.167, 0.927

### c1nc2c(s1)C[C@H]1CCO[C@H]21, C8H9NOS

20
c1nc2c(s1)C[C@H]1CCO[C@H]21 C8H9NOS
C 0.7495 -1.7249 -1.7121
H 0.0804 -2.3721 -2.2801
N -0.9196 2.5518 -0.6894
C -0.3277 -0.0233 -0.7182
S -0.8174 2.7704 1.8874
C 0.5509 -0.6383 0.3619
O 0.3530 -0.3455 -1.9051
H 1.5157 -0.1394 0.2344
C 0.6829 -2.0453 -0.1849
H 0.6759 -0.1197 2.5102
H -1.3154 -0.5149 -0.7252
C -0.3981 1.2692 1.1910
C -1.0992 3.3907 0.2923
H -0.9222 -0.6697 1.9858
C -0.5078 1.3576 -0.1731
H -0.1968 -2.6463 0.0448
H 1.5680 -2.5798 0.1515
H 1.7570 -1.8231 -2.1093
C -0.0301 -0.1154 1.6827
H -1.3990 4.4178 0.1555

Rotational constants (GHz): 2.557, 0.690, 0.558